## Enthalpies of isomers (computed, isolated molecules, 298.15 K)

### C6H14N2O4S (±2 kJ/mol)

isomer	ΔH relative to the lowest isomer listed (kJ/mol)
CN(C)[C@H](N)C(=O)OCS(C)(=O)=O	42
COC(=O)CNS(=O)(=O)CN(C)C	38
COC(=O)CS(=O)(=O)NCN(C)C	24
CC(=O)OCS(=O)(=O)NCN(C)C	15
CC(=O)OCNS(=O)(=O)CN(C)C	4
CN(C)CNC(=O)OCS(C)(=O)=O	0

### C13H13NO2 (±1.1 kJ/mol)

isomer	ΔH relative to the lowest isomer listed (kJ/mol)
C=C[C@H](OC/C=C/C#N)Oc1ccccc1	0
C=C[C@H](OC/C=C\C#N)Oc1ccccc1	0

### C9H10ClNS (±0.9 kJ/mol)

isomer	ΔH relative to the lowest isomer listed (kJ/mol)
CSC/N=C\c1ccc(Cl)cc1	22
CSC/N=C/c1ccc(Cl)cc1	0

### C6H9BrO2 (±1.7 kJ/mol)

isomer	ΔH relative to the lowest isomer listed (kJ/mol)
C#CCC(Br)(OC)OC	199
C=C[C@H](Br)O/C=C/CO	140
COCCC(=O)/C=C/Br	94
O=C[C@H](/C=C\Br)CCO	71
O=C[C@H](Br)/C=C\CCO	68
O=C(/C=C/Br)CCCO	50
CC(=O)C/C=C(\O)CBr	2
CC/C=C/C(=O)OCBr	0

### C9H17NOS (±0.9 kJ/mol)

isomer	ΔH relative to the lowest isomer listed (kJ/mol)
CN(/C=C\C1CCC1)C[S@](C)=O	16
CN(/C=C/C1CCC1)C[S@](C)=O	0

### C16H28N4O2S2 (±4 kJ/mol)

isomer	ΔH relative to the lowest isomer listed (kJ/mol)
CS[C@H]1C[C@@H](CCO/C=N/O)NCC[C@H]1NCc1cn(C)cc1S	399
O=C(N[C@H]1CC[C@H]2CCSC[C@@H]2N1)N[C@H]1C[C@@H]2CNC[C@H]2SCO1	73
CC(=O)N[C@H]1CS[C@H]2CNC[C@](S)(C(=O)N[C@@H]3CNC[C@H](C)C3)[C@H]12	0

### C11H13NO2S (±3 kJ/mol)

isomer	ΔH relative to the lowest isomer listed (kJ/mol)
CC(=O)CCOC(=S)Cc1ccncc1	77
CC(=O)COC(=S)Cc1ccc(N)cc1	54
CS(=O)(=O)CCCc1ccc(C#N)cc1	53
CC(=O)NCOC(=S)Cc1ccccc1	0

### C6H5NO3 (±0.8 kJ/mol)

isomer	ΔH relative to the lowest isomer listed (kJ/mol)
C#C[C@H]1NC(=O)[C@H]1C(=O)O	11
C#C[C@H]1NC(=O)[C@@H]1C(=O)O	0